# Vibrations, computed (isolated molecules, harmonic)

## CC(=O)c1cnc([C@H](O)[C@@H]2CSCC[C@@H]2F)cn1, C12H15FN2O2S

Vibrational wavenumbers, cm⁻¹: 26, 34, 37, 60, 100, 111, 136, 139, 152, 192, 231, 244, 260, 277, 309, 347, 364, 399, 406, 419, 463, 491, 535, 549, 553, 608, 618, 650, 680, 697, 765, 779, 797, 816, 856, 898, 934, 942, 960, 961, 969, 979, 1046, 1047, 1065, 1070, 1087, 1099, 1116, 1123, 1173, 1194, 1202, 1226, 1245, 1252, 1284, 1298, 1309, 1316, 1327, 1356, 1365, 1380, 1387, 1399, 1409, 1410, 1456, 1466, 1469, 1472, 1475, 1479, 1514, 1576, 1624, 1758, 3037, 3044, 3048, 3057, 3063, 3083, 3095, 3105, 3109, 3121, 3128, 3174, 3177, 3212, 3753
Zero-point energy: 690 kJ/mol
Entropy at 298.15 K (vibrations below 60 cm^-1 counted as 60): 556.0 J/(mol K)
Rotational constants (GHz): 0.818, 0.179, 0.164

## CC(=O)c1cnc(/N=C\c2ccccc2)[nH]1, C12H11N3O

Vibrational wavenumbers, cm⁻¹: 16, 27, 32, 70, 110, 124, 137, 175, 204, 283, 302, 368, 408, 444, 485, 511, 560, 578, 613, 618, 630, 672, 684, 699, 708, 763, 782, 855, 868, 874, 930, 957, 981, 989, 1006, 1009, 1017, 1031, 1047, 1050, 1108, 1119, 1176, 1199, 1203, 1220, 1247, 1321, 1327, 1358, 1385, 1409, 1440, 1453, 1477, 1484, 1486, 1525, 1535, 1592, 1629, 1649, 1696, 1716, 3049, 3110, 3122, 3166, 3176, 3187, 3198, 3208, 3214, 3252, 3647
Zero-point energy: 554 kJ/mol
Entropy at 298.15 K (vibrations below 60 cm^-1 counted as 60): 497.2 J/(mol K)
Rotational constants (GHz): 1.319, 0.263, 0.238

## CC(=O)c1cnc(/N=N/c2ccc(N(C)C)cc2)s1, C13H14N4OS

Vibrational wavenumbers, cm⁻¹: 25, 32, 44, 56, 72, 80, 101, 125, 131, 149, 173, 178, 189, 242, 259, 312, 335, 357, 400, 420, 440, 445, 474, 506, 530, 536, 544, 606, 610, 644, 645, 682, 726, 743, 753, 807, 815, 840, 908, 917, 968, 971, 974, 989, 1020, 1044, 1069, 1090, 1140, 1144, 1147, 1174, 1178, 1202, 1235, 1262, 1273, 1281, 1332, 1346, 1371, 1394, 1398, 1429, 1449, 1470, 1472, 1484, 1488, 1494, 1496, 1502, 1522, 1536, 1546, 1565, 1612, 1654, 1739, 3002, 3007, 3042, 3082, 3086, 3112, 3143, 3154, 3166, 3196, 3210, 3226, 3229, 3239
Zero-point energy: 671 kJ/mol
Entropy at 298.15 K (vibrations below 60 cm^-1 counted as 60): 588.5 J/(mol K)
Rotational constants (GHz): 1.485, 0.107, 0.100

## CC(=O)c1cnc(S[C@H]2COC[C@H]2[N+](=O)[O-])[nH]1, C9H11N3O4S

Vibrational wavenumbers, cm⁻¹: 14, 34, 44, 51, 72, 79, 97, 134, 135, 155, 209, 254, 269, 286, 308, 374, 413, 436, 506, 528, 547, 554, 595, 648, 668, 681, 712, 725, 764, 837, 867, 888, 942, 955, 983, 988, 1005, 1021, 1040, 1049, 1086, 1108, 1115, 1144, 1186, 1223, 1228, 1257, 1266, 1279, 1312, 1315, 1348, 1377, 1379, 1399, 1409, 1416, 1443, 1476, 1483, 1485, 1509, 1521, 1592, 1616, 1724, 3036, 3050, 3067, 3108, 3122, 3126, 3136, 3168, 3175, 3258, 3640
Zero-point energy: 553 kJ/mol
Entropy at 298.15 K (vibrations below 60 cm^-1 counted as 60): 548.7 J/(mol K)
Rotational constants (GHz): 1.050, 0.214, 0.209

## CC(=O)c1cnc(S[C@H]2COC[C@@H]2[N+](=O)[O-])[nH]1, C9H11N3O4S

Vibrational wavenumbers, cm⁻¹: 23, 25, 36, 56, 58, 92, 100, 132, 142, 167, 218, 234, 272, 275, 311, 354, 413, 446, 507, 536, 553, 592, 610, 648, 669, 715, 726, 732, 760, 784, 870, 903, 954, 958, 969, 986, 990, 1020, 1046, 1049, 1086, 1113, 1115, 1144, 1185, 1217, 1225, 1248, 1257, 1289, 1311, 1314, 1332, 1363, 1378, 1396, 1408, 1420, 1440, 1476, 1483, 1485, 1509, 1520, 1591, 1616, 1722, 3027, 3030, 3050, 3122, 3134, 3147, 3148, 3169, 3177, 3259, 3640
Zero-point energy: 553 kJ/mol
Entropy at 298.15 K (vibrations below 60 cm^-1 counted as 60): 548.5 J/(mol K)
Rotational constants (GHz): 0.890, 0.230, 0.195

## CC(=O)c1cnc([Si](C)(C)C)o1, C8H13NO2Si

Vibrational wavenumbers, cm⁻¹: 6, 56, 74, 89, 126, 141, 152, 155, 157, 169, 188, 203, 203, 294, 300, 353, 416, 525, 546, 637, 645, 667, 684, 695, 714, 721, 778, 783, 872, 872, 874, 893, 948, 954, 1001, 1046, 1119, 1137, 1165, 1292, 1293, 1300, 1309, 1325, 1398, 1454, 1458, 1460, 1466, 1469, 1471, 1476, 1481, 1494, 1607, 1747, 3030, 3032, 3035, 3050, 3114, 3116, 3119, 3120, 3121, 3121, 3126, 3170, 3281
Zero-point energy: 516 kJ/mol
Entropy at 298.15 K (vibrations below 60 cm^-1 counted as 60): 512.3 J/(mol K)
Rotational constants (GHz): 1.663, 0.436, 0.388